Effects of one substituent (computed, isolated molecules, 298.15 K, ±0.02 eV)

Deprotonation enthalpy:

| substituent | molecule | product | deprotonation enthalpy (eV) |
| --- | --- | --- | --- |
| nitro | NC(CCO)C[N+](=O)[O-] | NC([CH-][N+](=O)[O-])CCO | 14.866 |
| formyl | NC(CC=O)CCO | NC([CH-]C=O)CCO | 15.204 |
| acetyl | CC(=O)CC(N)CCO | CC(=O)[CH-]C(N)CCO | 15.229 |
| carboxy | NC(CCO)CC(=O)O | NC([CH-]C(=O)O)CCO | 15.486 |
| methylsulfonyl | CS(=O)(=O)CC(N)CCO | CS(=O)(=O)[CH-]C(N)CCO | 15.556 |
| methoxycarbonyl | COC(=O)CC(N)CCO | COC(=O)[CH-]C(N)CCO | 15.628 |
| carbamoyl | NC(=O)CC(N)CCO | NC(=O)[CH-]C(N)CCO | 15.683 |
| cyano | N#CCC(N)CCO | N#C[CH-]C(N)CCO | 15.767 |

| substituent | molecule | product | deprotonation enthalpy (eV) |
| --- | --- | --- | --- |
| carboxy | NC(C(=O)O)C(=O)NCC1CC1 | NC(C(=O)O)C(=O)[N-]CC1CC1 | 14.705 |
| 4-nitrophenyl | NC(C(=O)NCC1CC1)c1ccc([N+](=O)[O-])cc1 | NC(C(=O)[N-]CC1CC1)c1ccc([N+](=O)[O-])cc1 | 14.875 |
| methylsulfonyl | CS(=O)(=O)C(N)C(=O)NCC1CC1 | CS(=O)(=O)C(N)C(=O)[N-]CC1CC1 | 14.900 |
| cyano | N#CC(N)C(=O)NCC1CC1 | N#CC(N)C(=O)[N-]CC1CC1 | 14.929 |
| nitro | NC(C(=O)NCC1CC1)[N+](=O)[O-] | NC(C(=O)[N-]CC1CC1)[N+](=O)[O-] | 14.957 |
| bromo | NC(Br)C(=O)NCC1CC1 | NC(Br)C(=O)[N-]CC1CC1 | 15.031 |
| trifluoromethyl | NC(C(=O)NCC1CC1)C(F)(F)F | NC(C(=O)[N-]CC1CC1)C(F)(F)F | 15.039 |
| carbamoyl | NC(=O)C(N)C(=O)NCC1CC1 | NC(=O)C(N)C(=O)[N-]CC1CC1 | 15.059 |
| formyl | NC(C=O)C(=O)NCC1CC1 | NC(C=O)C(=O)[N-]CC1CC1 | 15.106 |
| chloro | NC(Cl)C(=O)NCC1CC1 | NC(Cl)C(=O)[N-]CC1CC1 | 15.126 |
| acetamido | CC(=O)NC(N)C(=O)NCC1CC1 | CC(=O)NC(N)C(=O)[N-]CC1CC1 | 15.127 |
| acetyl | CC(=O)C(N)C(=O)NCC1CC1 | CC(=O)C(N)C(=O)[N-]CC1CC1 | 15.140 |
| methoxycarbonyl | COC(=O)C(N)C(=O)NCC1CC1 | COC(=O)C(N)C(=O)[N-]CC1CC1 | 15.215 |
| mercapto | NC(S)C(=O)NCC1CC1 | NC(S)C(=O)[N-]CC1CC1 | 15.215 |
| hydroxymethyl | NC(CO)C(=O)NCC1CC1 | NC(CO)C(=O)[N-]CC1CC1 | 15.225 |
| ethynyl | C#CC(N)C(=O)NCC1CC1 | C#CC(N)C(=O)[N-]CC1CC1 | 15.234 |
| phenyl | NC(C(=O)NCC1CC1)c1ccccc1 | NC(C(=O)[N-]CC1CC1)c1ccccc1 | 15.248 |
| fluoro | NC(F)C(=O)NCC1CC1 | NC(F)C(=O)[N-]CC1CC1 | 15.269 |
| methylthio | CSC(N)C(=O)NCC1CC1 | CSC(N)C(=O)[N-]CC1CC1 | 15.284 |
| hydroxy | NC(O)C(=O)NCC1CC1 | NC(O)C(=O)[N-]CC1CC1 | 15.291 |
| tert-butyl | CC(C)(C)C(N)C(=O)NCC1CC1 | CC(C)(C)C(N)C(=O)[N-]CC1CC1 | 15.334 |
| acetoxy | CC(=O)OC(N)C(=O)NCC1CC1 | CC(=O)OC(N)C(=O)[N-]CC1CC1 | 15.352 |
| 4-methoxyphenyl | COc1ccc(C(N)C(=O)NCC2CC2)cc1 | COc1ccc(C(N)C(=O)[N-]CC2CC2)cc1 | 15.353 |
| isopropyl | CC(C)C(N)C(=O)NCC1CC1 | CC(C)C(N)C(=O)[N-]CC1CC1 | 15.355 |
| methoxy | COC(N)C(=O)NCC1CC1 | COC(N)C(=O)[N-]CC1CC1 | 15.361 |
| vinyl | C=CC(N)C(=O)NCC1CC1 | C=CC(N)C(=O)[N-]CC1CC1 | 15.383 |
| benzyl | NC(Cc1ccccc1)C(=O)NCC1CC1 | NC(Cc1ccccc1)C(=O)[N-]CC1CC1 | 15.384 |
| aminomethyl | NCC(N)C(=O)NCC1CC1 | NCC(N)C(=O)[N-]CC1CC1 | 15.389 |
| ethyl | CCC(N)C(=O)NCC1CC1 | CCC(N)C(=O)[N-]CC1CC1 | 15.406 |
| amino | NC(N)C(=O)NCC1CC1 | NC(N)C(=O)[N-]CC1CC1 | 15.413 |
| cyclopropyl | NC(C(=O)NCC1CC1)C1CC1 | NC(C(=O)[N-]CC1CC1)C1CC1 | 15.413 |
| dimethylamino | CN(C)C(N)C(=O)NCC1CC1 | CN(C)C(N)C(=O)[N-]CC1CC1 | 15.450 |
| H | NCC(=O)NCC1CC1 | NCC(=O)[N-]CC1CC1 | 15.454 |
| methyl | CC(N)C(=O)NCC1CC1 | CC(N)C(=O)[N-]CC1CC1 | 15.487 |

Proton affinity:

| substituent | molecule | product | proton affinity (eV) |
| --- | --- | --- | --- |
| H | COC(=O)OCSC | C[OH+]C(=O)OCSC | 7.739 |
| fluoromethyl | CSCOC(=O)OCCF | CSCOC(=O)[OH+]CCF | 7.848 |
| chloromethyl | CSCOC(=O)OCCCl | CSCOC(=O)[OH+]CCCl | 7.863 |
| vinyl | C=CCOC(=O)OCSC | C=CC[OH+]C(=O)OCSC | 7.922 |
| 2-thienyl | CSCOC(=O)OCc1cccs1 | CSCOC(=O)[OH+]Cc1cccs1 | 8.017 |
| dimethylphosphino | CSCOC(=O)OCP(C)C | CSCOC(=O)[OH+]CP(C)C | 8.026 |
| 2-furyl | CSCOC(=O)OCc1ccco1 | CSCOC(=O)[OH+]Cc1ccco1 | 8.062 |